Enthalpies of isomers of C12H14FN, calculated (isolated molecules, 298.15 K, ±1 kJ/mol)

isomer	ΔH relative to the lowest isomer listed (kJ/mol)
C=C[C@@H](F)N/C=C/c1ccc(C)cc1	1
C=C[C@@H](F)N/C=C\c1ccc(C)cc1	0